# Computed conformers (gas phase, atoms numbered as in the SMILES, hydrogens last, from a machine-learned potential, ±0.4 kJ/mol)

## C[S@](=O)/C=C/[C@H]1C[C@@H]1C(F)(F)F

conformer: shape | ΔE (kJ/mol)
1: C1-S2-C4-C5 118°; C4-C5-C6-C7 147°; C7-C8-C9-F10 -34° | 0.0
2: C1-S2-C4-C5 119°; C4-C5-C6-C7 -93°; C7-C8-C9-F10 -156° | 6.1
3: C1-S2-C4-C5 -122°; C4-C5-C6-C7 21°; C7-C8-C9-F10 -34° | 11.9

## C[S@](=O)/C=C/[C@@H]1C[C@H]1C(F)(F)F

1: C1-S2-C4-C5 117°; C4-C5-C6-C7 -147°; C7-C8-C9-F10 154° | 0.0
2: C1-S2-C4-C5 119°; C4-C5-C6-C7 -20°; C7-C8-C9-F10 -87° | 6.8
3: C1-S2-C4-C5 116°; C4-C5-C6-C7 57°; C7-C8-C9-F10 34° | 8.8
4: C1-S2-C4-C5 -123°; C4-C5-C6-C7 90°; C7-C8-C9-F10 -86° | 12.4

## C[S@](=O)/C=C/[C@H]1C[C@H]1CC#N

1: C1-S2-C4-C5 117°; C4-C5-C6-C7 151°; C7-C8-C9-C10 -87° | 0.0
2: C1-S2-C4-C5 117°; C4-C5-C6-C7 11°; C7-C8-C9-C10 5° | 0.0
3: C1-S2-C4-C5 -115°; C4-C5-C6-C7 162°; C7-C8-C9-C10 139° | 4.0
4: C1-S2-C4-C5 120°; C4-C5-C6-C7 -132°; C7-C8-C9-C10 157° | 4.7

## C[S@](=O)/C=C/[C@@H]1C[C@H]1CC#N

1: C1-S2-C4-C5 116°; C4-C5-C6-C7 -150°; C7-C8-C9-C10 148° | 0.0
2: C1-S2-C4-C5 118°; C4-C5-C6-C7 -14°; C7-C8-C9-C10 34° | 4.6
3: C1-S2-C4-C5 119°; C4-C5-C6-C7 97°; C7-C8-C9-C10 156° | 7.4
4: C1-S2-C4-C5 118°; C4-C5-C6-C7 46°; C7-C8-C9-C10 -84° | 8.2
5: C1-S2-C4-C5 120°; C4-C5-C6-C7 146°; C7-C8-C9-C10 150° | 11.4